Vibrations of C#Cc1cc(C(N)=O)no1, C6H4N2O2, computed (isolated molecules, harmonic)

Vibrational wavenumbers, cm⁻¹: 60, 106, 114, 209, 224, 262, 361, 426, 469, 547, 564, 588, 641, 652, 686, 691, 695, 787, 851, 979, 1008, 1022, 1100, 1118, 1238, 1336, 1486, 1506, 1609, 1626, 1774, 2186, 3301, 3461, 3603, 3746
Zero-point energy: 58.7 kcal/mol
Entropy at 298.15 K (vibrations below 60 cm^-1 counted as 60): 391.4 J/(mol K)
Rotational constants (GHz): 4.484, 0.745, 0.639